**Conformers, calculated (gas phase, atoms numbered as in the SMILES, hydrogens last, from a machine-learned potential, ±0.1 kcal/mol)**

OCc1ccc([C@@H]2CO2)cc1

| conformer | shape | energy above the lowest (kcal/mol) |
| --- | --- | --- |
| 1 | H12-O1-C2-C3 53°; O1-C2-C3-C4 -123°; C5-C6-C7-C8 -135° | 0.00 |
| 2 | H12-O1-C2-C3 179°; O1-C2-C3-C4 -176°; C5-C6-C7-C8 47° | 0.82 |

OCc1ccc(Cl)cc1

| conformer | shape | energy above the lowest (kcal/mol) |
| --- | --- | --- |
| 1 | H10-O1-C2-C3 -179°; O1-C2-C3-C4 2° | 0.00 |
| 2 | H10-O1-C2-C3 -2°; O1-C2-C3-C4 89° | 0.35 |

OCc1ccc(F)cc1

| conformer | shape | energy above the lowest (kcal/mol) |
| --- | --- | --- |
| 1 | H10-O1-C2-C3 172°; O1-C2-C3-C4 -31° | 0.00 |
| 2 | H10-O1-C2-C3 0°; O1-C2-C3-C4 89° | 0.07 |

OOc1ccc(Cc2ccccc2)cc1

| conformer | shape | energy above the lowest (kcal/mol) |
| --- | --- | --- |
| 1 | H16-O1-O2-C3 113°; O1-O2-C3-C4 -180°; C5-C6-C7-C8 -58°; C6-C7-C8-C9 116° | 0.00 |
| 2 | H16-O1-O2-C3 113°; O1-O2-C3-C4 -180°; C5-C6-C7-C8 64°; C6-C7-C8-C9 43° | 0.00 |
| 3 | H16-O1-O2-C3 -113°; O1-O2-C3-C4 0°; C5-C6-C7-C8 111°; C6-C7-C8-C9 114° | 0.06 |
| 4 | H16-O1-O2-C3 113°; O1-O2-C3-C4 4°; C5-C6-C7-C8 43°; C6-C7-C8-C9 67° | 0.13 |
| 5 | H16-O1-O2-C3 -113°; O1-O2-C3-C4 -177°; C5-C6-C7-C8 120°; C6-C7-C8-C9 129° | 0.14 |

Sc1ccc(Oc2ccccc2)cc1

| conformer | shape | energy above the lowest (kcal/mol) |
| --- | --- | --- |
| 1 | H15-S1-C2-C3 152°; C4-C5-O6-C7 39°; C5-O6-C7-C8 42° | 0.00 |
| 2 | H15-S1-C2-C3 -164°; C4-C5-O6-C7 45°; C5-O6-C7-C8 36° | 0.02 |
| 3 | H15-S1-C2-C3 -27°; C4-C5-O6-C7 40°; C5-O6-C7-C8 42° | 0.03 |

c1cc([C@@H]2CO2)ccc1[C@@H]1CO1

| conformer | shape | energy above the lowest (kcal/mol) |
| --- | --- | --- |
| 1 | C2-C3-C4-C5 47°; C8-C9-C10-C11 -132° | 0.00 |
| 2 | C2-C3-C4-C5 47°; C8-C9-C10-C11 51° | 0.01 |